## Calculated conformers (gas phase, atoms numbered as in the SMILES, hydrogens last, machine-learned potential, ±0.1 kcal/mol)

### N#CCC(=O)OC(=O)CF

conformer: shape | relative energy (kcal/mol)
1: C2-C3-C4-O5 144°; C3-C4-O6-C7 -45°; C4-O6-C7-O8 -18°; O6-C7-C9-F10 173° | 0.00
2: C2-C3-C4-O5 5°; C3-C4-O6-C7 -164°; C4-O6-C7-O8 -133°; O6-C7-C9-F10 18° | 0.22
3: C2-C3-C4-O5 138°; C3-C4-O6-C7 169°; C4-O6-C7-O8 130°; O6-C7-C9-F10 -15° | 0.69
4: C2-C3-C4-O5 -138°; C3-C4-O6-C7 157°; C4-O6-C7-O8 -33°; O6-C7-C9-F10 172° | 1.26
5: C2-C3-C4-O5 0°; C3-C4-O6-C7 180°; C4-O6-C7-O8 -180°; O6-C7-C9-F10 -180° | 1.55

### COCc1cccc(/C=C/P(C)C)c1

1: C1-O2-C3-C4 72°; O2-C3-C4-C5 -148°; C7-C8-C9-C10 171°; C9-C10-P11-C12 128° | 0.00
2: C1-O2-C3-C4 68°; O2-C3-C4-C5 -134°; C7-C8-C9-C10 -1°; C9-C10-P11-C12 -131° | 0.04
3: C1-O2-C3-C4 -69°; O2-C3-C4-C5 -44°; C7-C8-C9-C10 1°; C9-C10-P11-C12 -130° | 0.06
4: C1-O2-C3-C4 69°; O2-C3-C4-C5 48°; C7-C8-C9-C10 -9°; C9-C10-P11-C12 -130° | 0.08
5: C1-O2-C3-C4 -178°; O2-C3-C4-C5 60°; C7-C8-C9-C10 5°; C9-C10-P11-C12 -131° | 0.79